# Calculated bonds broken and formed (gas phase, 298.15 K, bond dissociation enthalpies in kcal/mol, machine-learned potential, ±0.6 kcal/mol)

c1cc(C2CO2)sc1C1CC1 + C → CC1CC1 + c1csc(C2CO2)c1; broken C-C in c1cc(C2CO2)sc1C1CC1 116.7, C-H in C 104.7; formed C-C in CC1CC1 98.5, C-H in c1csc(C2CO2)c1 117.2; ΔH 221.4 - 215.7 = 5.7 kcal/mol

c1ccc(Cc2ccc(C3CC3)s2)cc1 + OO → OCc1ccc(C2CC2)s1 + Oc1ccccc1; broken C-C in c1ccc(Cc2ccc(C3CC3)s2)cc1 87.4, O-O in OO 50.1; formed C-O in OCc1ccc(C2CC2)s1 78.4, C-O in Oc1ccccc1 111.3; ΔH 137.5 - 189.7 = -52.2 kcal/mol